Vibrations (calculated, isolated molecules, harmonic)

FCCOCOCc1ccc(F)cc1, C10H12F2O2:

Harmonic vibrations (cm^-1): 18, 28, 36, 52, 95, 146, 175, 225, 271, 315, 329, 377, 411, 423, 425, 489, 509, 581, 644, 654, 721, 783, 834, 846, 864, 869, 901, 937, 964, 981, 1004, 1036, 1059, 1086, 1110, 1115, 1146, 1170, 1177, 1201, 1241, 1264, 1269, 1284, 1305, 1321, 1333, 1348, 1404, 1406, 1438, 1450, 1454, 1507, 1508, 1511, 1521, 1553, 1646, 1658, 3003, 3037, 3055, 3066, 3078, 3099, 3117, 3127, 3184, 3186, 3216, 3218
Zero-point energy: 549.2 kJ/mol
Entropy at 298.15 K (vibrations below 60 cm^-1 counted as 60): 483.5 J/(mol K)
Rotational constants (GHz): 1.439, 0.308, 0.282

FCCOCOCc1cccs1, C8H11FO2S:

Harmonic vibrations (cm^-1): 32, 44, 62, 67, 99, 146, 203, 241, 282, 316, 355, 420, 497, 523, 571, 621, 658, 695, 715, 764, 845, 862, 873, 907, 917, 942, 994, 1061, 1066, 1088, 1099, 1109, 1138, 1176, 1194, 1210, 1259, 1268, 1308, 1315, 1342, 1390, 1401, 1407, 1439, 1452, 1477, 1491, 1502, 1503, 1517, 1580, 3013, 3029, 3032, 3060, 3072, 3089, 3102, 3125, 3210, 3224, 3253
Zero-point energy: 482.4 kJ/mol
Entropy at 298.15 K (vibrations below 60 cm^-1 counted as 60): 463.2 J/(mol K)
Rotational constants (GHz): 1.082, 0.604, 0.452

FCOCOCBr, C3H6BrFO2:

Harmonic vibrations (cm^-1): 43, 51, 93, 184, 221, 352, 432, 572, 615, 624, 943, 973, 989, 1037, 1087, 1156, 1193, 1230, 1288, 1314, 1323, 1348, 1430, 1457, 1502, 1529, 1541, 3070, 3087, 3107, 3156, 3160, 3204
Zero-point energy: 259.1 kJ/mol
Entropy at 298.15 K (vibrations below 60 cm^-1 counted as 60): 383.0 J/(mol K)
Rotational constants (GHz): 7.253, 0.562, 0.556

FCOCOC[C@@H]1CO1, C5H9FO3:

Harmonic vibrations (cm^-1): 40, 50, 76, 97, 184, 226, 285, 382, 404, 529, 575, 615, 793, 871, 932, 963, 980, 1003, 1026, 1085, 1102, 1148, 1162, 1166, 1188, 1204, 1236, 1286, 1303, 1319, 1353, 1373, 1433, 1455, 1468, 1494, 1532, 1535, 1539, 3046, 3074, 3088, 3107, 3115, 3149, 3155, 3158, 3212
Zero-point energy: 385.9 kJ/mol
Entropy at 298.15 K (vibrations below 60 cm^-1 counted as 60): 406.3 J/(mol K)
Rotational constants (GHz): 5.122, 0.673, 0.655

FCOCOCc1ccc(Cl)cc1, C9H10ClFO2:

Harmonic vibrations (cm^-1): 15, 32, 41, 63, 108, 143, 198, 255, 291, 342, 364, 397, 414, 471, 542, 572, 614, 641, 674, 733, 818, 846, 852, 950, 964, 971, 986, 1014, 1031, 1037, 1094, 1119, 1123, 1151, 1193, 1195, 1228, 1239, 1287, 1309, 1316, 1337, 1350, 1396, 1429, 1441, 1458, 1507, 1527, 1532, 1539, 1624, 1648, 3051, 3068, 3073, 3109, 3137, 3155, 3181, 3188, 3212, 3213
Zero-point energy: 471.4 kJ/mol
Entropy at 298.15 K (vibrations below 60 cm^-1 counted as 60): 470.6 J/(mol K)
Rotational constants (GHz): 2.129, 0.238, 0.234